Calculated positions (Å), displacements from the relaxed shape (Å), forces (eV/Å, ±0.009) and work on the way back, half of force times distance (eV), a distorted molecule. Atoms in the order of the SMILES, hydrogens last

CS[C@H]1CC[C@H](C(F)(F)F)C1=O:

atom  x (Å)   y (Å)   z (Å)   dx (Å)  dy (Å)  dz (Å)  Fx (eV/Å)  Fy (eV/Å)  Fz (eV/Å)  work (eV)
C1    -0.153  -1.236  -2.942  -0.028  0.116   -0.002  7.025      -4.274     2.058      0.348
S2    -0.194  -1.899  -1.210  -0.164  0.017   0.023   1.561      -0.252     -1.445     0.147
C3    -0.826  -0.497  -0.308  0.095   0.069   0.091   -9.178     -7.373     -2.013     0.782
C4    -1.050  -0.870  1.059   -0.098  -0.018  -0.038  2.837      6.759      3.529      0.267
C5    0.627   -0.443  1.595   0.175   0.023   0.004   -5.486     3.336      -2.264     0.446
C6    0.990   0.781   0.822   0.121   0.049   0.096   -3.104     -3.253     -4.117     0.465
C7    0.717   2.074   1.355   0.061   0.028   -0.082  -3.850     -4.834     5.254      0.401
F8    1.024   3.001   0.673   0.028   -0.091  -0.018  2.126      6.237      -4.295     0.215
F9    -0.581  2.217   1.784   0.047   0.010   -0.013  -1.213     0.046      -1.166     0.021
F10   1.286   2.068   2.527   -0.098  -0.038  -0.035  2.818      1.146      2.792      0.209
C11   -0.160  0.571   -0.505  -0.133  -0.080  0.020   9.998      13.997     -4.816     1.273
O12   -0.021  1.482   -1.524  -0.021  0.064   -0.071  -1.652     -5.319     5.148      0.336
H13   -1.009  -1.408  -3.309  0.152   -0.117  -0.045  -6.678     0.351      -2.666     0.468
H14   0.469   -0.399  -3.162  0.112   -0.014  -0.103  -0.112     0.683      0.125      0.017
H15   0.350   -2.231  -3.473  -0.047  -0.134  0.064   -0.474     2.414      1.289      0.109
H16   -1.839  -0.456  -0.798  0.051   -0.039  0.070   0.638      0.611      0.205      -0.012
H17   -1.129  -1.826  1.287   0.073   0.061   -0.031  -0.986     -4.221     0.850      0.178
H18   -1.786  -0.103  1.613   -0.083  0.110   0.052   1.619      -2.057     -1.187     0.211
H19   0.507   -0.234  2.550   0.043   -0.003  -0.103  -0.021     0.381      4.593      0.238
H20   1.144   -1.224  1.343   -0.003  0.061   -0.080  3.147      -4.270     -1.046     0.093
H21   1.991   0.786   0.489   0.076   0.079   0.064   0.985      -0.108     -0.830     -0.007

Sum of the work: 6.206 eV. Energy above the relaxed shape: 6.362 eV